## Geometry (computed, gas phase, Å, at the energy minimum)

### CCO[C@@H]1CC[C@H](C(N)=O)C[C@](C#N)(OC(N)=O)S1, C11H17N3O4S

Rotational constants (GHz): 0.422, 0.306, 0.240

36
CCO[C@@H]1CC[C@H](C(N)=O)C[C@](C#N)(OC(N)=O)S1 C11H17N3O4S
C -2.953 2.203 -1.203
C -1.487 2.488 -1.010
O -0.763 1.309 -1.353
C 0.609 1.431 -1.229
C 1.282 0.390 -2.111
C 0.814 -1.049 -1.946
C 1.124 -1.627 -0.573
C 1.011 -3.145 -0.582
N 1.760 -3.763 0.370
O 0.289 -3.752 -1.348
C 0.191 -1.076 0.526
C 0.857 0.003 1.382
C 2.123 -0.552 1.906
N 3.094 -1.068 2.263
O 0.144 0.280 2.596
C -1.124 0.772 2.526
N -1.519 1.136 3.768
O -1.780 0.873 1.522
S 1.260 1.556 0.505
H -3.536 3.093 -0.967
H -3.157 1.917 -2.233
H -3.263 1.399 -0.540
H -1.150 3.304 -1.660
H -1.273 2.753 0.026
H 0.942 2.425 -1.558
H 1.081 0.699 -3.139
H 2.359 0.459 -1.954
H 1.313 -1.655 -2.702
H -0.254 -1.128 -2.141
H 2.162 -1.389 -0.321
H 2.383 -3.253 0.969
H 1.705 -4.762 0.445
H -0.714 -0.664 0.091
H -0.093 -1.868 1.222
H -2.487 1.356 3.894
H -0.952 0.906 4.560

### CCCC(=O)Nc1ccccc1, C10H13NO

Rotational constants (GHz): 2.588, 0.431, 0.404

25
CCCC(=O)Nc1ccccc1 C10H13NO
C 0.462 2.736 2.260
C -0.405 3.243 1.117
C -0.157 2.477 -0.175
C -0.601 1.030 -0.055
O -1.634 0.722 0.509
N 0.244 0.132 -0.647
C 0.108 -1.263 -0.766
C -0.960 -1.980 -0.226
C -1.001 -3.361 -0.394
C -0.004 -4.036 -1.086
C 1.057 -3.314 -1.621
C 1.113 -1.938 -1.463
H 0.244 1.690 2.478
H 1.521 2.817 2.013
H 0.287 3.307 3.170
H -1.458 3.144 1.377
H -0.210 4.301 0.941
H 0.896 2.537 -0.457
H -0.737 2.915 -0.990
H 1.067 0.519 -1.072
H -1.733 -1.461 0.312
H -1.831 -3.911 0.027
H -0.052 -5.108 -1.208
H 1.843 -3.820 -2.163
H 1.941 -1.379 -1.882

### N#CC/N=C/S, C3H4N2S

Rotational constants (GHz): 12.082, 1.100, 1.047

10
N#CC/N=C/S C3H4N2S
N 1.572 1.413 2.307
C 0.807 1.245 1.458
C -0.155 1.047 0.367
N -0.406 -0.372 0.167
C -0.107 -0.830 -0.976
S -0.339 -2.497 -1.429
H 0.231 1.548 -0.528
H -1.088 1.531 0.652
H 0.322 -0.226 -1.780
H -0.836 -2.857 -0.238

### N#CC/N=C\S, C3H4N2S

Rotational constants (GHz): 12.478, 1.239, 1.135

10
N#CC/N=C\S C3H4N2S
N 0.920 1.401 -3.040
C 0.559 1.071 -1.993
C 0.088 0.695 -0.658
N 0.365 -0.705 -0.386
C 0.000 -1.142 0.746
S -0.803 -0.186 1.997
H -0.986 0.898 -0.603
H 0.580 1.342 0.075
H 0.185 -2.181 0.994
H -0.908 -1.192 2.868

### C[Si](C)(C)[C@@]1(F)C[C@@H]2[C@@H](C(=O)c3cnc[nH]3)CCN[C@H]2O1, C14H22FN3O2Si

Rotational constants (GHz): 0.544, 0.147, 0.131

43
C[Si](C)(C)[C@@]1(F)C[C@@H]2[C@@H](C(=O)c3cnc[nH]3)CCN[C@H]2O1 C14H22FN3O2Si
C 0.848 -1.463 4.649
Si 1.523 -1.234 2.931
C 3.317 -0.725 2.964
C 1.269 -2.755 1.883
C 0.533 0.164 2.097
F 0.742 1.355 2.826
C 0.839 0.474 0.613
C -0.450 0.060 -0.078
C -0.892 0.691 -1.380
C 0.039 0.362 -2.523
O 0.778 -0.610 -2.503
C 0.004 1.227 -3.697
C -0.657 2.391 -4.024
N -0.325 2.796 -5.286
C 0.528 1.889 -5.722
N 0.758 0.926 -4.805
C -2.305 0.144 -1.678
C -3.249 0.353 -0.497
N -2.713 -0.258 0.725
C -1.453 0.369 1.008
O -0.837 -0.153 2.174
H -0.219 -1.685 4.610
H 0.983 -0.556 5.239
H 1.350 -2.282 5.164
H 3.447 0.196 3.531
H 3.927 -1.499 3.431
H 3.705 -0.560 1.958
H 1.822 -3.604 2.287
H 1.608 -2.597 0.857
H 0.212 -3.022 1.851
H 1.710 -0.062 0.241
H 1.026 1.545 0.521
H -0.458 -1.025 -0.200
H -0.947 1.780 -1.274
H -1.345 2.954 -3.418
H 0.998 1.893 -6.690
H 1.364 0.126 -4.869
H -2.221 -0.925 -1.885
H -2.723 0.626 -2.563
H -3.414 1.434 -0.371
H -4.212 -0.104 -0.715
H -3.356 -0.100 1.492
H -1.556 1.464 1.128

### C[Si](C)(C)[C@@]1(F)C[C@@H]2[C@@H](NCC[C@H]2C(=O)c2cnc[nH]2)O1, C14H22FN3O2Si

Rotational constants (GHz): 0.404, 0.207, 0.169

43
C[Si](C)(C)[C@@]1(F)C[C@@H]2[C@@H](NCC[C@H]2C(=O)c2cnc[nH]2)O1 C14H22FN3O2Si
C 3.093 2.755 -0.908
Si 1.319 2.211 -1.018
C 0.227 3.555 -1.708
C 1.156 0.644 -2.020
C 0.719 1.848 0.754
F 0.882 3.063 1.481
C -0.741 1.401 0.976
C -0.619 0.116 1.800
C 0.752 0.292 2.440
N 1.341 -0.894 2.942
C 1.366 -2.026 2.027
C -0.057 -2.343 1.607
C -0.648 -1.118 0.901
C -2.056 -1.422 0.442
O -3.040 -1.178 1.122
C -2.211 -2.080 -0.851
C -1.350 -2.450 -1.862
N -2.031 -3.055 -2.880
C -3.293 -3.053 -2.493
N -3.453 -2.480 -1.283
O 1.523 0.886 1.349
H 3.500 2.975 -1.896
H 3.179 3.653 -0.296
H 3.705 1.977 -0.452
H -0.819 3.245 -1.737
H 0.295 4.455 -1.097
H 0.524 3.814 -2.726
H 1.745 -0.161 -1.576
H 1.521 0.802 -3.036
H 0.119 0.312 -2.095
H -1.267 1.233 0.035
H -1.267 2.189 1.512
H -1.397 0.030 2.556
H 0.713 1.029 3.244
H 2.248 -0.703 3.339
H 1.803 -2.872 2.555
H 1.974 -1.833 1.134
H -0.071 -3.206 0.940
H -0.654 -2.581 2.490
H -0.034 -0.926 0.016
H -0.283 -2.308 -1.908
H -4.116 -3.454 -3.059
H -4.298 -2.341 -0.757